**Reaction energies, calculated (gas phase, 298.15 K, ±0.7 kcal/mol)**

reaction	ΔH (kcal/mol)	Gibbs energy of reaction (kcal/mol)
NC=CC=Cc1ccncc1 + [H][H] (hydrogen) = NC=CCCc1ccncc1	-21.8	-12.5
NC=CC=Cc1ccncc1 + C=C (ethylene) = NC1C=CC(c2ccncc2)CC1	-31.2	-16.8
NC=CC=Cc1ccncc1 + O (water) = NC=CC(O)Cc1ccncc1	-3.3	8.1
NC=CC=Cc1ccncc1 + O (water) = NC=CCC(O)c1ccncc1	-3.5	8.5
N#Cc1c[nH]c2cc(C=O)ccc12 + C (methane) = C=O (formaldehyde) + Cc1ccc2c(C#N)c[nH]c2c1	13.0	11.1
N#Cc1c[nH]c2cc(C=O)ccc12 + NO (hydroxylamine) = N#Cc1c[nH]c2cc(C=NO)ccc12 + O (water)	-12.1	-10.8
N#Cc1c[nH]c2cc(C=O)ccc12 + C#N (hydrogen cyanide) = N#Cc1c[nH]c2cc(C(O)C#N)ccc12	-8.8	2.1
N#Cc1c[nH]c2cc(C=O)ccc12 + ClCl (chlorine) = N#Cc1c(Cl)[nH]c2cc(C=O)ccc12 + Cl (hydrogen chloride)	-26.1	-25.8